A distorted molecule, calculated forces (kJ/mol/Å, ±0.9) and positions (Å). Atoms in the order of the SMILES, hydrogens last

# C/N=C(/CC(C)C)c1ccc(C(F)(F)F)cc1

Energy above the relaxed shape: 575.1 kJ/mol

Forces:
C1 -246.3 -57.6 541.8
N2 138.3 4.3 -458.6
C3 -302.3 -121.3 -316.3
C4 218.8 188.6 524.1
C5 -329.4 -444.9 65.1
C6 581.6 -179.2 -299.5
C7 376.1 -34.2 -6.6
C8 -348.3 -150.1 369.7
C9 280.1 -128.3 9.8
C10 -30.9 526.8 -682.1
C11 463.7 -500.2 398.6
C12 -662.5 343.4 -439.9
F13 34.1 53.0 -54.7
F14 402.9 -186.9 491.3
F15 205.4 -175.1 -38.8
C16 -313.9 -222.8 613.2
C17 -543.7 614.3 -440.4
H18 119.9 346.2 -17.8
H19 233.4 -166.1 -17.6
H20 47.2 34.3 -122.5
H21 24.9 52.8 -91.4
H22 -64.4 45.6 -51.1
H23 13.4 219.8 -58.2
H24 -156.4 -186.2 143.9
H25 -361.8 136.0 15.1
H26 -7.5 188.5 22.3
H27 -20.7 1.3 -114.6
H28 -126.1 -116.2 -3.2
H29 -23.8 188.1 76.0
H30 -27.8 -25.4 59.0
H31 -156.4 9.2 61.0
H32 -21.5 18.9 -71.6
H33 604.1 -276.9 -106.2

Positions:
C1 2.479 2.136 0.483
N2 1.806 1.791 -0.611
C3 0.803 1.103 -0.705
C4 0.092 0.627 -2.211
C5 0.128 -0.813 -2.213
C6 -0.678 -1.206 -3.440
C7 1.403 -1.532 -2.171
C8 0.055 0.661 0.420
C9 -1.305 1.146 0.683
C10 -2.060 0.737 1.897
C11 -1.505 -0.066 2.681
C12 -2.208 -0.630 3.888
F13 -3.177 -1.542 3.501
F14 -1.610 -1.211 4.749
F15 -3.075 0.446 4.420
C16 -0.147 -0.581 2.394
C17 0.639 -0.331 1.420
H18 2.761 3.095 0.438
H19 3.289 1.572 0.746
H20 1.874 2.030 1.479
H21 0.721 1.057 -2.945
H22 -0.906 0.986 -2.109
H23 -0.401 -1.453 -1.380
H24 -0.015 -0.622 -4.315
H25 -1.580 -0.810 -3.590
H26 -0.663 -2.347 -3.648
H27 2.123 -1.168 -2.899
H28 2.079 -1.159 -1.329
H29 1.387 -2.677 -2.333
H30 -1.667 1.865 -0.060
H31 -2.919 1.318 2.006
H32 0.219 -1.230 3.220
H33 1.472 -0.706 1.171